# Computed deprotonation enthalpies (gas phase, 298.15 K, ±1.9 kJ/mol)

## COC(O)CC1CCC1

ion formed,atom,deprotonation enthalpy (kJ/mol)
COC([O-])CC1CCC1,O,1522.1

## COC(=O)OCC#N

ion formed,atom,deprotonation enthalpy (kJ/mol)
COC(=O)O[CH-]C#N,C,1525.3

## O=C(O)C1C2CC21

ion formed,atom,deprotonation enthalpy (kJ/mol)
O=C([O-])C1C2CC21,O,1435.6
O=C(O)[C-]1C2CC12,C,1585.8